Conformers (calculated, gas phase, atoms numbered as in the SMILES, hydrogens last, ±0.1 kcal/mol)

CO[C@H](CC(=O)O)c1ccccc1

conformer	shape	energy above the lowest (kcal/mol)
1	C1-O2-C3-C4 -165°; O2-C3-C4-C5 67°; C3-C4-C5-O6 34°; C4-C5-O7-H20 -178°; O2-C3-C8-C9 -142°	0.00
2	C1-O2-C3-C4 -170°; O2-C3-C4-C5 169°; C3-C4-C5-O6 -26°; C4-C5-O7-H20 178°; O2-C3-C8-C9 40°	0.14
3	C1-O2-C3-C4 -168°; O2-C3-C4-C5 57°; C3-C4-C5-O6 -131°; C4-C5-O7-H20 180°; O2-C3-C8-C9 -139°	0.54
4	C1-O2-C3-C4 -168°; O2-C3-C4-C5 65°; C3-C4-C5-O6 138°; C4-C5-O7-H20 3°; O2-C3-C8-C9 41°; hydrogen bond O7-H···O2 1.80 Å	0.74
5	C1-O2-C3-C4 -171°; O2-C3-C4-C5 179°; C3-C4-C5-O6 131°; C4-C5-O7-H20 -179°; O2-C3-C8-C9 44°	1.06

CO[C@H](CCO)c1ccccc1

conformer	shape	energy above the lowest (kcal/mol)
1	C1-O2-C3-C4 -169°; O2-C3-C4-C5 58°; C3-C4-C5-O6 -74°; C4-C5-O6-H21 46°; O2-C3-C7-C8 -137°; hydrogen bond O6-H···O2 1.97 Å	0.00
2	C1-O2-C3-C4 -166°; O2-C3-C4-C5 -60°; C3-C4-C5-O6 69°; C4-C5-O6-H21 -41°; O2-C3-C7-C8 31°; hydrogen bond O6-H···O2 1.96 Å	0.70
3	C1-O2-C3-C4 -169°; O2-C3-C4-C5 -180°; C3-C4-C5-O6 -60°; C4-C5-O6-H21 -180°; O2-C3-C7-C8 43°	1.54
4	C1-O2-C3-C4 -167°; O2-C3-C4-C5 67°; C3-C4-C5-O6 63°; C4-C5-O6-H21 68°; O2-C3-C7-C8 -140°	1.88
5	C1-O2-C3-C4 -169°; O2-C3-C4-C5 180°; C3-C4-C5-O6 82°; C4-C5-O6-H21 -62°; O2-C3-C7-C8 -135°	2.14

CO[C@H](CF)c1ccccc1

conformer	shape	energy above the lowest (kcal/mol)
1	C1-O2-C3-C4 -167°; O2-C3-C4-F5 67°; O2-C3-C6-C7 -143°	0.00
2	C1-O2-C3-C4 -170°; O2-C3-C4-F5 -68°; O2-C3-C6-C7 43°	1.07
3	C1-O2-C3-C4 -85°; O2-C3-C4-F5 68°; O2-C3-C6-C7 -160°	1.36
4	C1-O2-C3-C4 -90°; O2-C3-C4-F5 170°; O2-C3-C6-C7 15°	2.61
5	C1-O2-C3-C4 72°; O2-C3-C4-F5 -73°; O2-C3-C6-C7 133°	3.58

CO[C@H](NC(C)=O)c1ccccc1

conformer	shape	energy above the lowest (kcal/mol)
1	C1-O2-C3-N4 -67°; O2-C3-N4-C5 103°; C3-N4-C5-C6 178°; O2-C3-C8-C9 11°	0.00
2	C1-O2-C3-N4 -161°; O2-C3-N4-C5 86°; C3-N4-C5-C6 -176°; O2-C3-C8-C9 27°	1.34
3	C1-O2-C3-N4 -167°; O2-C3-N4-C5 147°; C3-N4-C5-C6 177°; O2-C3-C8-C9 -151°	2.14
4	C1-O2-C3-N4 56°; O2-C3-N4-C5 69°; C3-N4-C5-C6 15°; O2-C3-C8-C9 -27°	2.82
5	C1-O2-C3-N4 56°; O2-C3-N4-C5 90°; C3-N4-C5-C6 -176°; O2-C3-C8-C9 155°	3.19

CO[C@H](OC(C)=O)c1ccccc1

conformer	shape	energy above the lowest (kcal/mol)
1	C1-O2-C3-O4 -69°; O2-C3-O4-C5 152°; C3-O4-C5-C6 179°; O2-C3-C8-C9 -144°	0.00
2	C1-O2-C3-O4 64°; O2-C3-O4-C5 85°; C3-O4-C5-C6 -176°; O2-C3-C8-C9 -54°	1.00
3	C1-O2-C3-O4 -160°; O2-C3-O4-C5 80°; C3-O4-C5-C6 -174°; O2-C3-C8-C9 -139°	1.24
4	C1-O2-C3-O4 67°; O2-C3-O4-C5 147°; C3-O4-C5-C6 -179°; O2-C3-C8-C9 -71°	1.57
5	C1-O2-C3-O4 -169°; O2-C3-O4-C5 154°; C3-O4-C5-C6 179°; O2-C3-C8-C9 -140°	1.95

CO[C@H](SC)c1ccccc1

conformer	shape	energy above the lowest (kcal/mol)
1	C1-O2-C3-S4 -69°; O2-C3-S4-C5 -67°; O2-C3-C6-C7 13°	0.00
2	C1-O2-C3-S4 -168°; O2-C3-S4-C5 62°; O2-C3-C6-C7 -141°	1.59
3	C1-O2-C3-S4 69°; O2-C3-S4-C5 58°; O2-C3-C6-C7 105°	2.04
4	C1-O2-C3-S4 -158°; O2-C3-S4-C5 -67°; O2-C3-C6-C7 23°	2.18
5	C1-O2-C3-S4 -74°; O2-C3-S4-C5 174°; O2-C3-C6-C7 49°	2.84